Calculated bonds broken and formed (gas phase, 298.15 K, bond dissociation enthalpies in kJ/mol, from a machine-learned potential, ±2 kJ/mol):

COC(=O)c1cnc(F)nc1 + methane (C) -> fluoromethane (CF) + COC(=O)c1cncnc1; broken F-C in COC(=O)c1cnc(F)nc1 543.0, C-H in methane (C) 438.0; formed F-C in fluoromethane (CF) 461.5, C-H in COC(=O)c1cncnc1 457.0; ΔH 981.0 - 918.5 = 62.5 kJ/mol